# Computed enthalpies of isomers (isolated molecules, 298.15 K)

## C10H16O2 (±0.2 kcal/mol)

isomer                   enthalpy above the lowest of these (kcal/mol)
CC(=O)C/C=C\C(=O)CC(C)C  0.4
CC(=O)C/C=C/C(=O)CC(C)C  0.0

## C12H11N3O3S2 (±0.9 kcal/mol)

isomer                                 enthalpy above the lowest of these (kcal/mol)
CSc1nsnc1C(=O)C[C@@H](O)c1ccnc(C=O)c1  16.2
O=C(O)c1c(S)ncnc1CS[C@@H]1CCc2ncoc21   10.9
CSc1nn(C(N)=O)c(C(=O)Oc2ccccc2)c1S     0.0

## C6H12O4 (±0.2 kcal/mol)

isomer                       enthalpy above the lowest of these (kcal/mol)
CCC[C@@H](O)[C@@H](O)C(=O)O  0.7
CCC[C@@H](O)[C@H](O)C(=O)O   0.0

## C15H26N8O (±0.3 kcal/mol)

isomer                                                       enthalpy above the lowest of these (kcal/mol)
CC(C)(C)[C@@H]1CC[C@H](/N=N/c2cnc(C(N)=O)nc2N)[C@H](N)CN1    1.5
CC(C)(C)[C@@H]1CC[C@H](/N=N/c2cnc(C(N)=O)nc2N)[C@@H](N)CN1   1.4
CC(C)(C)[C@@H]1CC[C@@H](/N=N/c2cnc(C(N)=O)nc2N)[C@@H](N)CN1  0.0

## C8H18O4S (±0.6 kcal/mol)

isomer                           enthalpy above the lowest of these (kcal/mol)
CO[C@@](O)(CC(C)(C)C)S(C)(=O)=O  10.0
CC(C)(C)C[C@@H](O)COS(C)(=O)=O   0.0

## C8H15NO3S2 (±0.2 kcal/mol)

isomer                                 enthalpy above the lowest of these (kcal/mol)
CC(C)CS(=O)(=O)[C@@H]1CS[C@@H]1C(N)=O  2.5
CC(C)CS(=O)(=O)[C@@H]1CS[C@H]1C(N)=O   0.0

## C7H12N2O (±0.2 kcal/mol)

isomer               enthalpy above the lowest of these (kcal/mol)
C=CCN(C)/C=C\C(N)=O  5.4
C=CCN(C)/C=C/C(N)=O  0.0

## C11H11NO3 (±0.7 kcal/mol)

isomer                                 enthalpy above the lowest of these (kcal/mol)
COc1ccc(CC=C=C[N+](=O)[O-])cc1         119.9
O=C(/C=C\C[N+](=O)[O-])Cc1ccccc1       84.4
O=C(OC1(/C=N/O)CC1)c1ccccc1            61.6
Nc1ccc(C(=O)CCC(=O)C=O)cc1             15.8
N#CCOC(=O)OCCc1ccccc1                  14.2
COc1ccc2c(OC(C)=O)c[nH]c2c1            13.9
C=C(C)[C@@H]1C(=O)NC(=O)[C@H]1c1ccco1  13.0
N#Cc1ccc(C[C@@H](CO)C(=O)O)cc1         0.0